Distorted molecules: computed positions (Å) and forces (kcal/mol/Å, ±0.2); atoms in the order of the SMILES, hydrogens last

# C=C[C@H](Cl)O/C=C/CC

Energy above the relaxed shape: 8.1 kcal/mol

C1: at (0.267, -1.947, 3.555); force (-22.3, 91.5, 85.0)
C2: at (0.159, -0.657, 3.150); force (5.0, -42.0, 2.2)
C3: at (0.317, -0.328, 1.727); force (-7.6, 1.2, -29.7)
Cl4: at (1.831, 0.659, 1.497); force (-2.5, -1.9, 1.5)
O5: at (-0.808, 0.413, 1.320); force (8.9, -5.8, -1.2)
C6: at (-1.025, 0.560, -0.027); force (10.5, -4.3, -27.8)
C7: at (-0.236, 0.164, -1.064); force (3.0, 2.7, 35.0)
C8: at (-0.605, 0.404, -2.486); force (10.5, -41.3, -3.5)
C9: at (0.430, 1.193, -3.229); force (-11.2, 38.9, 9.9)
H10: at (0.154, -2.156, 4.651); force (2.6, 2.3, -28.7)
H11: at (0.443, -2.724, 2.951); force (15.5, -60.4, -53.6)
H12: at (-0.054, 0.164, 3.810); force (0.4, 1.4, 4.8)
H13: at (0.448, -1.220, 1.069); force (-1.8, 14.5, 13.4)
H14: at (-1.981, 1.071, -0.209); force (12.2, -6.6, 4.3)
H15: at (0.758, -0.301, -0.896); force (-18.5, 8.0, 0.6)
H16: at (-0.691, -0.588, -2.983); force (-3.7, 11.1, 5.4)
H17: at (-1.556, 0.868, -2.532); force (-22.9, 11.5, -3.4)
H18: at (1.390, 0.736, -3.205); force (18.3, -8.2, 2.1)
H19: at (0.485, 2.196, -2.763); force (6.9, -10.0, -4.9)
H20: at (0.151, 1.364, -4.253); force (-3.1, -2.6, -11.5)

# C=COC(=O)CC(F)(F)F

Energy above the relaxed shape: 6.8 kcal/mol

C1: at (3.114, 0.623, -1.068); force (-3.5, -96.7, -15.2)
C2: at (2.040, -0.164, -0.803); force (62.0, 41.7, -15.5)
O3: at (0.966, 0.430, -0.261); force (-56.2, -7.1, 15.3)
C4: at (-0.136, -0.395, -0.028); force (7.9, 33.8, 21.3)
O5: at (-0.161, -1.559, -0.197); force (5.6, -29.5, -13.4)
C6: at (-1.255, 0.416, 0.590); force (9.5, 23.4, -34.7)
C7: at (-2.511, -0.337, 0.851); force (3.9, -29.5, 19.7)
F8: at (-3.003, -0.915, -0.237); force (-4.5, 5.3, -3.0)
F9: at (-3.439, 0.488, 1.359); force (4.5, -9.3, -2.1)
F10: at (-2.287, -1.348, 1.746); force (-9.2, 22.8, -9.8)
H11: at (4.011, 0.124, -1.494); force (-19.3, 14.4, 8.9)
H12: at (3.126, 1.614, -0.832); force (0.8, 56.6, 10.8)
H13: at (2.009, -1.201, -0.981); force (-5.3, -22.6, -3.6)
H14: at (-0.904, 0.880, 1.495); force (1.7, 4.0, 7.7)
H15: at (-1.495, 1.219, -0.141); force (2.1, -7.3, 13.5)

# C[Si](C)(C)/C=C\COO

Energy above the relaxed shape: 39.8 kcal/mol

C1: at (0.203, 1.467, 2.366); force (-68.8, -138.0, 43.1)
Si2: at (0.328, 0.557, 0.738); force (-3.1, 31.9, -10.7)
C3: at (-0.069, 1.888, -0.564); force (10.0, -57.4, -29.9)
C4: at (2.081, 0.011, 0.604); force (44.2, -24.7, -3.0)
C5: at (-0.869, -0.877, 0.646); force (9.8, 93.0, 124.3)
C6: at (-1.089, -1.801, -0.161); force (89.5, -16.4, -173.3)
C7: at (-0.277, -1.824, -1.542); force (-5.1, -14.8, 0.4)
O8: at (-1.169, -1.780, -2.708); force (19.1, 11.8, 23.5)
O9: at (-1.650, -0.387, -2.799); force (-56.6, -25.3, 40.5)
H10: at (0.286, 0.665, 3.280); force (9.5, 42.3, -46.2)
H11: at (0.812, 2.236, 2.495); force (66.2, 72.5, 12.9)
H12: at (-0.804, 1.782, 2.562); force (-15.5, 11.4, -6.1)
H13: at (0.665, 2.657, -0.549); force (9.4, 20.0, 4.7)
H14: at (0.004, 1.410, -1.584); force (-0.3, 9.7, 20.0)
H15: at (-1.073, 2.241, -0.518); force (-15.1, 12.4, 7.3)
H16: at (2.328, -0.562, -0.336); force (-5.8, 20.5, 15.0)
H17: at (2.819, 0.881, 0.716); force (-23.4, -29.4, -3.1)
H18: at (2.309, -0.778, 1.389); force (-5.3, 26.3, -12.4)
H19: at (-1.462, -0.980, 1.556); force (-2.9, 7.7, 4.8)
H20: at (-1.776, -2.508, -0.162); force (-72.4, -73.8, 14.2)
H21: at (0.503, -1.019, -1.633); force (-22.8, -12.8, 4.5)
H22: at (0.271, -2.800, -1.700); force (-16.8, 19.2, 6.3)
H23: at (-2.528, -0.508, -2.249); force (56.0, 14.0, -36.9)